Computed bond dissociation enthalpies of CN(C)c1ccns1 (isolated molecules, 298.15 K, from a machine-learned potential, ±0.5 kcal/mol):

bond	radicals formed	bond dissociation enthalpy (kcal/mol)
C-N	methyl radical, [CH3] + C[N]c1ccns1	68.5
C-N	C[N]C + [c]1ccns1	100.2
C-H	[CH2]N(C)c1ccns1 + hydrogen atom, [H]	91.2
C-H	CN(C)c1[c]cns1 + hydrogen atom, [H]	116.3
C-H	CN(C)c1c[c]ns1 + hydrogen atom, [H]	109.6